## Calculated geometry (isolated molecules, Å, at the energy minimum)

### C[C@@H](c1ccc2ocnc2n1)[C@H]1C[C@H](CNc2cccnc2)CS1, C18H20N4OS

Rotational constants (GHz): 0.342, 0.160, 0.123

44
C[C@@H](c1ccc2ocnc2n1)[C@H]1C[C@H](CNc2cccnc2)CS1
O 2.0964 2.3157 2.3312
S -3.3637 -0.9591 1.2668
H 5.2822 -0.2632 -2.6437
H 0.7578 -2.4773 0.4268
H -2.2042 -1.4244 -1.5603
C 3.2823 -0.5530 -1.9268
C -1.8538 -0.6087 -0.9228
H 3.7587 2.4402 1.1014
C -1.8940 -2.0118 1.0445
C 0.2068 -2.0051 -0.3969
H -1.3273 0.1094 -1.5488
H 0.9834 -0.1440 -0.9243
H -2.1816 -2.9493 0.5677
N 1.0644 -1.1210 -1.1622
H 2.0507 -3.6285 -1.2394
H -1.4686 -2.2259 2.0231
N 1.9104 2.2520 0.0801
N -0.5098 1.9977 0.0061
H -2.4415 1.7664 2.7597
C 0.7711 2.1757 2.0348
H -4.3213 1.6236 1.6801
C -0.3250 2.0587 2.8624
C 2.7381 -2.8504 -1.5441
C -0.9576 -1.2066 0.1584
H -4.0153 3.1895 0.9196
C 4.5352 -0.9776 -2.3277
C -4.1195 2.1216 0.7317
H 3.0192 0.4974 -1.9136
C 2.3411 -1.5079 -1.5250
C -1.5323 1.8914 2.1930
C 4.8274 -2.3392 -2.3190
C 2.6869 2.3453 1.1010
H -2.7664 2.0272 -0.9247
C 0.6391 2.1440 0.6521
H -0.2574 2.0804 3.9394
H -4.9877 1.9704 0.0910
C -2.8767 1.5571 0.0559
C -3.0528 0.0487 -0.2373
H 5.7982 -2.7007 -2.6300
H -3.9392 -0.0386 -0.8659
H -0.1663 -2.8081 -1.0406
H -0.5436 -0.4033 0.7721
N 3.9476 -3.2615 -1.9331
C -1.5914 1.8529 0.7873

### C[S@@](=O)C(=O)CCC(=O)C(N)=O, C6H9NO4S

Rotational constants (GHz): 1.869, 0.404, 0.379

21
C[S@@](=O)C(=O)CCC(=O)C(N)=O
C 0.8265 1.0912 0.9312
H 1.6380 -1.9921 -0.2981
N -2.5630 0.1985 -2.4809
C 0.6459 -0.2522 1.5790
H -1.9703 -0.5878 -2.6748
C 1.7661 -2.4577 0.6767
H -0.3752 2.5886 -0.0802
O 3.3312 -0.3932 1.2905
O -0.3920 -0.7373 1.9370
H -3.4125 0.3474 -2.9916
O -2.8327 2.0490 -1.1721
H 1.6409 1.0151 0.2109
O -0.2672 -0.2842 -1.1935
C -2.2133 1.0597 -1.5094
C -0.8958 0.6817 -0.8191
H 1.1738 1.7793 1.7054
S 2.2218 -1.1861 1.8709
C -0.4672 1.5739 0.3088
H -1.2835 1.6074 1.0314
H 2.5834 -3.1735 0.6632
H 0.8452 -2.9276 1.0147

### CC(=O)[C@@H]1C[C@@H](C(C)C)[C@@H]2OCC[C@]2(C[C@H]2CCCCCO2)C1, C20H34O3

Rotational constants (GHz): 0.325, 0.183, 0.162

57
CC(=O)[C@@H]1C[C@@H](C(C)C)[C@@H]2OCC[C@]2(C[C@H]2CCCCCO2)C1
H -0.9026 4.2254 1.1928
H -4.2201 -2.5840 1.1323
H -1.3665 -3.6476 -0.8600
H 1.3698 1.8277 -1.1601
C -3.2726 -3.0306 0.8306
H -3.4960 -3.9196 0.2370
H 2.5655 -2.5046 -2.4412
C -0.1810 -2.9285 0.7725
C 1.7023 2.7242 1.1482
C -0.3566 -1.9342 -1.5178
C 1.1867 4.0544 1.6760
C -3.3035 -1.5895 -1.1858
H 2.9209 -0.4488 2.5710
H 1.3513 0.2306 2.9852
H -0.2605 -0.8963 1.5351
H -2.7556 -3.3507 1.7324
C -0.3531 0.5420 -0.9483
C 1.3356 -1.8717 2.4863
H 2.3664 -0.1500 -2.1204
H 2.3665 2.8876 0.2943
H -0.9080 0.6895 -1.8792
H 0.6002 -3.6281 0.4741
H 2.0333 4.7456 1.6967
C 0.4035 1.8269 -0.6372
H -1.4175 2.9408 -0.7061
C 0.0437 4.6461 0.8486
C 0.1480 4.4044 -0.6580
H 1.8695 -0.1701 0.4473
H -1.0504 -1.6218 -2.3081
C -2.4555 -2.0398 0.0024
C 1.3374 -1.0623 0.1212
C 1.4163 -0.6368 -2.3401
H 2.2865 2.2203 1.9206
C 0.4861 -1.6474 1.2513
H -0.4318 5.1697 -1.1762
H -0.0062 5.7175 1.0468
H -0.4607 3.0020 -2.1783
H -2.8729 -0.7416 -1.7143
C 0.4960 -0.7197 -1.1138
H -3.4246 -2.4068 -1.9003
C -0.3967 3.0429 -1.0876
O 0.6619 1.8380 0.7661
H -2.2591 -1.1658 0.6305
C 1.9844 -0.6488 3.0943
H 0.8558 3.9341 2.7083
H -0.7146 -3.4022 1.5938
O 1.5045 -2.9724 2.9647
C 1.5992 -2.1044 -2.7491
O 0.5858 -2.8494 -2.0769
H 1.1813 4.5271 -0.9965
H 0.9243 -0.0750 -3.1365
H -1.0978 0.4177 -0.1597
H 2.2087 -0.8416 4.1396
H 2.0827 -1.8134 -0.1565
C -1.1140 -2.6775 -0.4171
H 1.5009 -2.2379 -3.8280
H -4.2968 -1.2954 -0.8469

### CCO[C@@]1(Cl)c2cccc(C(C)(C)C)c2CC[C@H]1SC, C17H25ClOS

Rotational constants (GHz): 0.449, 0.208, 0.177

45
CCO[C@@]1(Cl)c2cccc(C(C)(C)C)c2CC[C@H]1SC
H -0.5021 -1.3059 -3.0675
C 0.3536 0.1779 2.0365
H 0.8109 0.0014 -4.2929
C 0.0978 -0.2194 0.6961
H 2.2050 -1.0670 -4.0102
S -1.0568 0.9561 -2.5011
H 1.8776 0.8955 3.3657
C -2.7648 0.5702 -2.9255
H -2.5933 0.4012 2.0449
H -1.8709 0.2739 0.0707
H -1.7798 -1.3125 4.3354
H -0.8300 -2.4180 -0.8938
Cl 1.6778 -2.3479 -1.7780
C -0.7046 0.1498 3.1571
H -1.4157 -1.8889 2.7115
H 2.3017 1.9784 -4.3080
H 0.0860 1.8615 4.2657
C -1.9842 0.9144 2.7805
C 1.1471 -0.1824 -0.2363
C -0.4691 -0.7353 -2.1391
H -1.7897 -1.2092 0.9938
H 2.8084 0.8146 -5.5399
H -2.2963 -1.6012 -1.3983
H -2.8081 -0.2227 -3.6706
C -1.2813 -0.6318 0.2287
C 2.6778 0.6127 1.4272
C -0.1886 0.8205 4.4374
H 0.6672 0.2978 4.8622
C 2.7135 0.9843 -4.4685
H -1.7394 1.9037 2.3920
H 3.6658 0.9349 1.7244
C -1.2742 -1.4354 -1.0586
C 1.8112 -0.0609 -3.8624
H -3.1863 1.4764 -3.3539
C 1.6480 0.5855 2.3600
C -1.0311 -1.3014 3.5411
C 2.4300 0.2249 0.1294
C 0.9810 -0.6162 -1.6778
H -3.3489 0.2898 -2.0518
H 3.7040 0.9400 -4.0202
H -0.9840 0.8009 5.1824
H -2.5967 1.0452 3.6735
O 1.7541 0.2125 -2.4595
H -0.1349 -1.7996 3.9112
H 3.2123 0.2317 -0.6134

### COc1ccc(-c2ccnc(C3CC3)n2)cc1, C14H14N2O

Rotational constants (GHz): 1.006, 0.234, 0.194

31
COc1ccc(-c2ccnc(C3CC3)n2)cc1
C 1.8804 2.0376 -1.8612
H -2.0713 2.4345 -1.1277
H 5.8282 0.3819 -2.5607
C 4.9134 0.0644 -2.0724
H -2.8001 -3.6789 2.2332
C -2.2281 -2.7923 2.0079
C 1.0565 -0.2253 -0.4903
C 2.7600 0.9643 -1.7021
C -1.7835 -1.9243 3.1363
C 2.3445 -0.1722 -1.0125
C -2.2169 1.6326 -0.4217
H -0.8451 -1.4049 3.0173
H -1.5839 -2.8481 1.1439
C -3.4486 1.4391 0.1756
O 3.9909 1.1236 -2.2483
C -2.9082 -1.4638 2.2406
H 2.2237 2.9145 -2.3904
H -3.9091 -1.4772 2.6413
H -4.2790 2.0973 -0.0466
C 0.6029 1.9687 -1.3397
H -2.0463 -2.2118 4.1424
H 5.1078 -0.1150 -1.0139
N -3.6944 0.4517 1.0390
H 3.0046 -1.0143 -0.8756
C -1.1976 0.7391 -0.0849
H 0.7297 -1.1017 0.0496
H -0.0511 2.8203 -1.4616
H 4.5523 -0.8541 -2.5371
C 0.1652 0.8333 -0.6462
C -2.6612 -0.3597 1.2934
N -1.4354 -0.2595 0.7722

### CC(=O)Nc1ccc(N=[N+]=[N-])cc1, C8H8N4O

Rotational constants (GHz): 2.568, 0.352, 0.310

21
CC(=O)Nc1ccc(N=[N+]=[N-])cc1
N 1.1224 -3.9633 -2.1275
H -0.8492 3.7992 1.6297
C -0.1044 -1.8748 -0.8518
H 2.1856 1.0985 0.0030
H 3.1128 -0.8796 -1.1481
N -0.2696 1.4755 0.7562
C 2.0670 -0.8403 -0.8813
H -2.6106 3.5664 1.5856
H -0.7549 -2.7074 -1.0854
C -1.5435 1.7868 1.1538
H -1.6830 -0.7339 0.0542
H 0.4346 2.1662 0.9451
O -2.5024 1.0610 0.9816
C 0.1849 0.3155 0.1051
C -1.6630 3.1151 1.8622
H -1.6735 2.9372 2.9366
C -0.6391 -0.7655 -0.2056
N 0.5442 -4.8919 -2.4246
C 1.2424 -1.9174 -1.1932
N 1.8603 -3.0110 -1.8581
C 1.5391 0.2638 -0.2372